Bond lengths and angles (calculated, isolated molecules, atoms numbered as in the SMILES, hydrogens last)

**Nc1ccc(/C=C\[C@H]2C[C@H]2Br)cc1**

bond: length (Å)
N1-C2: 1.396
C2:C3: 1.397
C3:C4: 1.386
C4:C5: 1.398
C5-C6: 1.469
C6=C7: 1.341
C7-C8: 1.476
C8-C9: 1.513
C9-C10: 1.490
C10-Br11: 1.909
C5:C12: 1.398
C12:C13: 1.387
C13:C2: 1.396
C10-C8: 1.508

angle: value (degrees)
N1-C2-C3: 120.6
N1-C2-C13: 120.8
C3-C2-C13: 118.5
C2-C3-C4: 120.4
C3-C4-C5: 121.6
C4-C5-C6: 119.8
C4-C5-C12: 117.5
C6-C5-C12: 122.6
C5-C6-C7: 127.0
C6-C7-C8: 125.4
C7-C8-C9: 119.2
C7-C8-C10: 121.6
C9-C8-C10: 59.1
C8-C9-C10: 60.3

**Nc1ccc(/C=C\[C@H]2C[C@@H]2Br)cc1**

bond: length (Å)
N1-C2: 1.396
C2:C3: 1.396
C3:C4: 1.387
C4:C5: 1.399
C5-C6: 1.468
C6=C7: 1.342
C7-C8: 1.475
C8-C9: 1.512
C9-C10: 1.489
C10-Br11: 1.911
C5:C12: 1.399
C12:C13: 1.386
C13:C2: 1.397
C10-C8: 1.503

angle: value (degrees)
N1-C2-C3: 120.8
N1-C2-C13: 120.7
C3-C2-C13: 118.5
C2-C3-C4: 120.7
C3-C4-C5: 121.2
C4-C5-C6: 123.1
C4-C5-C12: 117.5
C6-C5-C12: 119.4
C5-C6-C7: 127.2
C6-C7-C8: 125.6
C7-C8-C9: 120.2
C7-C8-C10: 119.4
C9-C8-C10: 59.2
C8-C9-C10: 60.1